## Reaction enthalpies from bond strengths (calculated, gas phase, 298.15 K, bond dissociation enthalpies in kJ/mol, ±1.9 kJ/mol)

CSCC=NCF + Cl → FCN=CCCl + CS: ΔH 32.5 kJ/mol
  broken: C-S in CSCC=NCF 262.1, Cl-H in Cl 431.1
  formed: C-Cl in FCN=CCCl 300.4, S-H in CS 360.3